**Conformers (computed, gas phase, atoms numbered as in the SMILES, hydrogens last, from a machine-learned potential, ±0.004 eV)**

**C1C[C@@H]2OCN[C@@H]2[C@H](Nc2nnn[nH]2)C1**

conformer	shape	energy above the lowest (eV)
1	C7-C8-N9-C10 50°; C8-N9-C10-N11 116°; O4 on C3 equatorial; N6 on C7 axial; N9 on C8 equatorial; hydrogen bond N14-H···N6 2.08 Å	0.000
2	C7-C8-N9-C10 -92°; C8-N9-C10-N11 -139°; O4 on C3 equatorial; N6 on C7 axial; N9 on C8 equatorial; hydrogen bond N14-H···N6 2.01 Å	0.014
3	C7-C8-N9-C10 95°; C8-N9-C10-N11 136°; hydrogen bond N14-H···N6 2.04 Å	0.037
4	C7-C8-N9-C10 74°; C8-N9-C10-N11 13°	0.108

**C1C[C@@H]2OCN[C@H]2[C@H](Nc2nnn[nH]2)C1**

conformer	shape	energy above the lowest (eV)
1	C7-C8-N9-C10 91°; C8-N9-C10-N11 144°; O4 on C3 equatorial; N6 on C7 equatorial; N9 on C8 equatorial; hydrogen bond N14-H···N6 2.00 Å	0.000
2	C7-C8-N9-C10 78°; C8-N9-C10-N11 131°; O4 on C3 equatorial; N6 on C7 equatorial; N9 on C8 equatorial; hydrogen bond N14-H···N6 1.97 Å	0.050
3	C7-C8-N9-C10 162°; C8-N9-C10-N11 11°; O4 on C3 equatorial; N6 on C7 equatorial; N9 on C8 equatorial	0.122
4	C7-C8-N9-C10 79°; C8-N9-C10-N11 18°; O4 on C3 equatorial; N6 on C7 equatorial; N9 on C8 equatorial	0.134
5	C7-C8-N9-C10 157°; C8-N9-C10-N11 -156°; O4 on C3 equatorial; N6 on C7 equatorial; N9 on C8 equatorial	0.216

**C[C@@H](Cc1ccccc1)CC(C)(C)C**

conformer	shape	energy above the lowest (eV)
1	C1-C2-C3-C4 -66°; C2-C3-C4-C5 107°; C1-C2-C10-C11 140°; C2-C10-C11-C12 -66°	0.000
2	C1-C2-C3-C4 -61°; C2-C3-C4-C5 106°; C1-C2-C10-C11 98°; C2-C10-C11-C12 65°	0.004
3	C1-C2-C3-C4 -173°; C2-C3-C4-C5 69°; C1-C2-C10-C11 64°; C2-C10-C11-C12 -82°	0.027
4	C1-C2-C3-C4 62°; C2-C3-C4-C5 94°; C1-C2-C10-C11 143°; C2-C10-C11-C12 -66°	0.044

**NCc1cc(S(N)(=O)=O)ccc1S(=O)(=O)CS(=O)(=O)c1ncco1**

conformer	shape	energy above the lowest (eV)
1	H25-N1-C2-C3 180°; N1-C2-C3-C4 107°; C4-C5-S6-N7 77°; C5-S6-N7-H30 107°; C11-C12-S13-O14 20°	0.000
2	H25-N1-C2-C3 -178°; N1-C2-C3-C4 -106°; C4-C5-S6-N7 85°; C5-S6-N7-H30 107°; C11-C12-S13-O14 -144°	0.014
3	H25-N1-C2-C3 179°; N1-C2-C3-C4 106°; C4-C5-S6-N7 -87°; C5-S6-N7-H30 123°; C11-C12-S13-O14 10°	0.014
4	H25-N1-C2-C3 179°; N1-C2-C3-C4 108°; C4-C5-S6-N7 88°; C5-S6-N7-H30 114°; C11-C12-S13-O14 13°	0.025
5	H25-N1-C2-C3 65°; N1-C2-C3-C4 91°; C4-C5-S6-N7 88°; C5-S6-N7-H30 -117°; C11-C12-S13-O14 -141°; hydrogen bond N1-H···O14 2.26 Å	0.098

**CS[C@@](Oc1cn([C@@H](C)n2cnnn2)cn1)(OC(F)F)C(C)=O**

conformer	shape	energy above the lowest (eV)
1	C1-S2-C3-O4 51°; S2-C3-O4-C5 -167°; C3-O4-C5-C6 172°; C6-N7-C8-C9 163°; N7-C8-N10-C11 -13°	0.000
2	C1-S2-C3-O4 50°; S2-C3-O4-C5 -169°; C3-O4-C5-C6 176°; C6-N7-C8-C9 -60°; N7-C8-N10-C11 91°	0.012
3	C1-S2-C3-O4 -179°; S2-C3-O4-C5 -176°; C3-O4-C5-C6 -168°; C6-N7-C8-C9 -49°; N7-C8-N10-C11 6°	0.069
4	C1-S2-C3-O4 -170°; S2-C3-O4-C5 -54°; C3-O4-C5-C6 114°; C6-N7-C8-C9 164°; N7-C8-N10-C11 -10°	0.105
5	C1-S2-C3-O4 42°; S2-C3-O4-C5 55°; C3-O4-C5-C6 40°; C6-N7-C8-C9 144°; N7-C8-N10-C11 91°	0.161

**CC(=O)[C@@H](O)CC(=O)CCc1ccccc1**

conformer	shape	energy above the lowest (eV)
1	C1-C2-C4-O5 -177°; C2-C4-O5-H21 -1°; C2-C4-C6-C7 -62°; C4-C6-C7-O8 82°; C6-C7-C9-C10 155°; hydrogen bond O5-H···O3 1.98 Å	0.000
2	C1-C2-C4-O5 32°; C2-C4-O5-H21 72°; C2-C4-C6-C7 -59°; C4-C6-C7-O8 -28°; C6-C7-C9-C10 175°; hydrogen bond O5-H···O8 2.01 Å	0.021
3	C1-C2-C4-O5 22°; C2-C4-O5-H21 -176°; C2-C4-C6-C7 175°; C4-C6-C7-O8 12°; C6-C7-C9-C10 105°; hydrogen bond O5-H···O8 2.05 Å	0.022
4	C1-C2-C4-O5 177°; C2-C4-O5-H21 0°; C2-C4-C6-C7 85°; C4-C6-C7-O8 -109°; C6-C7-C9-C10 -152°; hydrogen bond O5-H···O3 1.95 Å	0.022
5	C1-C2-C4-O5 13°; C2-C4-O5-H21 -175°; C2-C4-C6-C7 175°; C4-C6-C7-O8 8°; C6-C7-C9-C10 -129°; hydrogen bond O5-H···O8 2.08 Å	0.036